## Vibrations of FC(F)c1ncnc2c[nH]cc12, C7H5F2N3 (computed, gas phase, harmonic)

Vibrational wavenumbers, cm⁻¹: 17, 104, 143, 206, 230, 339, 364, 459, 556, 572, 591, 613, 658, 663, 664, 705, 718, 780, 823, 888, 917, 962, 1066, 1085, 1091, 1122, 1153, 1168, 1259, 1297, 1368, 1380, 1387, 1412, 1423, 1461, 1495, 1565, 1590, 1651, 3140, 3198, 3285, 3291, 3666
Zero-point energy: 3.256 eV
Entropy at 298.15 K (vibrations below 60 cm^-1 counted as 60): 394.5 J/(mol K)
Rotational constants (GHz): 1.490, 0.875, 0.612